## Enthalpies of isomers, calculated (gas phase, 298.15 K)

### C8H11N7O (±3 kJ/mol)

isomer: enthalpy above the lowest of these (kJ/mol)
- Cc1ncc(NC(=O)c2nnc[nH]2)n1CN: 0.0
- CC(C)(C)n1cc(C(=O)n2cnnn2)nn1: 214.4

### C13H15Cl (±1 kJ/mol)

- C/C(=C/C1CCC1)c1ccc(Cl)cc1: 0.0
- C/C(=C\C1CCC1)c1ccc(Cl)cc1: 1.5